## Reaction energies, calculated (isolated molecules, 298.15 K, ±3 kJ/mol)

reaction: reaction enthalpy (kJ/mol); ΔG (kJ/mol)
- NCC1(Cl)CCN([N+](=O)[O-])C1 + hydrogen chloride (Cl) = NCC1CCN([N+](=O)[O-])C1 + chlorine (ClCl): 136.1; 130.7
- NC(Cl)N1CCC(Br)C1 + hydrogen chloride (Cl) = NCN1CCC(Br)C1 + chlorine (ClCl): 160.4; 159.3